**Bond dissociation enthalpies, calculated (isolated molecules, 298.15 K, ±0.5 kcal/mol)**

**CC(=O)CCc1ccncc1**

bond: radicals formed | bond dissociation enthalpy (kcal/mol)
C-C: methyl radical, [CH3] + O=[C]CCc1ccncc1 | 85.1
C-C: acetyl radical, C[C]=O + [CH2]Cc1ccncc1 | 84.6
C-C: [CH2]C(C)=O + [CH2]c1ccncc1 | 73.4
C-C: [CH2]CC(C)=O + [c]1ccncc1 | 103.0
C-H: [CH2]C(=O)CCc1ccncc1 + hydrogen atom, [H] | 96.4
C-H: CC(=O)[CH]Cc1ccncc1 + hydrogen atom, [H] | 92.2
C-H: CC(=O)C[CH]c1ccncc1 + hydrogen atom, [H] | 89.1
C-H: CC(=O)CCc1[c]cncc1 + hydrogen atom, [H] | 112.7
C-H: CC(=O)CCc1c[c]ncc1 + hydrogen atom, [H] | 107.1

**CC(=O)NCCCC#N**

C-C: methyl radical, [CH3] + N#CCCCN[C]=O | 89.1
C-N: acetyl radical, C[C]=O + N#CCCC[NH] | 96.4
C-N: CC([NH])=O + [CH2]CCC#N | 97.2
C-C: [CH2]NC(C)=O + [CH2]CC#N | 85.9
C-C: [CH2]CNC(C)=O + [CH2]C#N | 85.3
C-C: [CH2]CCNC(C)=O + [C]#N | 122.4
C-H: [CH2]C(=O)NCCCC#N + hydrogen atom, [H] | 98.7
N-H: CC(=O)[N]CCCC#N + hydrogen atom, [H] | 108.9
C-H: CC(=O)N[CH]CCC#N + hydrogen atom, [H] | 93.5
C-H: CC(=O)NC[CH]CC#N + hydrogen atom, [H] | 100.5
C-H: CC(=O)NCC[CH]C#N + hydrogen atom, [H] | 93.2

**CC(=O)NCCCO**

C-C: methyl radical, [CH3] + O=[C]NCCCO | 86.7
C-N: acetyl radical, C[C]=O + [NH]CCCO | 95.6
C-N: CC([NH])=O + [CH2]CCO | 97.2
C-C: [CH2]NC(C)=O + [CH2]CO | 84.8
C-C: [CH2]CNC(C)=O + [CH2]O | 88.5
C-O: [CH2]CCNC(C)=O + hydroxyl radical, [OH] | 95.4
C-H: [CH2]C(=O)NCCCO + hydrogen atom, [H] | 95.3
N-H: CC(=O)[N]CCCO + hydrogen atom, [H] | 105.1
C-H: CC(=O)N[CH]CCO + hydrogen atom, [H] | 91.9
C-H: CC(=O)NC[CH]CO + hydrogen atom, [H] | 97.6
C-H: CC(=O)NCC[CH]O + hydrogen atom, [H] | 92.0
O-H: CC(=O)NCCC[O] + hydrogen atom, [H] | 105.6